Vibrations, computed (isolated molecules, harmonic):

**CC(=O)C[C@H](Br)CC(C)C, C8H15BrO**

Harmonic vibrations (cm^-1): 38, 45, 72, 86, 113, 133, 169, 226, 235, 245, 286, 292, 389, 396, 441, 475, 496, 555, 671, 803, 833, 860, 897, 934, 957, 973, 980, 1010, 1075, 1101, 1144, 1166, 1179, 1206, 1225, 1230, 1295, 1316, 1355, 1376, 1384, 1399, 1408, 1416, 1424, 1458, 1472, 1474, 1486, 1494, 1502, 1512, 1520, 1773, 3015, 3026, 3028, 3039, 3042, 3045, 3065, 3081, 3098, 3105, 3110, 3112, 3116, 3145, 3164
Zero-point energy: 569 kJ/mol
Entropy at 298.15 K (vibrations below 60 cm^-1 counted as 60): 478.0 J/(mol K)
Rotational constants (GHz): 0.892, 0.642, 0.423

**CC(=O)C[C@H](Br)CC(F)(F)F, C6H8BrF3O**

Harmonic vibrations (cm^-1): 46, 60, 69, 98, 131, 147, 184, 220, 239, 299, 384, 401, 477, 500, 537, 546, 565, 672, 693, 825, 832, 877, 926, 954, 987, 1057, 1126, 1163, 1180, 1184, 1223, 1243, 1291, 1324, 1353, 1385, 1404, 1434, 1470, 1476, 1480, 1486, 1772, 3044, 3054, 3083, 3105, 3116, 3139, 3141, 3166
Zero-point energy: 362 kJ/mol
Entropy at 298.15 K (vibrations below 60 cm^-1 counted as 60): 462.8 J/(mol K)
Rotational constants (GHz): 0.867, 0.616, 0.422

**CC(=O)C[C@H](Br)COc1ccccc1, C11H13BrO2**

Harmonic vibrations (cm^-1): 28, 35, 39, 47, 85, 124, 142, 167, 204, 218, 240, 293, 398, 415, 424, 472, 477, 514, 565, 620, 622, 668, 702, 764, 823, 831, 847, 879, 900, 941, 978, 985, 998, 1014, 1044, 1044, 1077, 1105, 1127, 1146, 1171, 1180, 1196, 1204, 1245, 1277, 1282, 1330, 1333, 1360, 1391, 1408, 1422, 1456, 1473, 1485, 1492, 1519, 1536, 1638, 1653, 1782, 3020, 3029, 3042, 3079, 3087, 3111, 3141, 3167, 3186, 3192, 3205, 3212, 3220
Zero-point energy: 571 kJ/mol
Entropy at 298.15 K (vibrations below 60 cm^-1 counted as 60): 512.2 J/(mol K)
Rotational constants (GHz): 0.920, 0.223, 0.188